# Calculated proton affinities of CS(=O)(=O)c1cc(F)ccn1 (isolated molecules, 298.15 K, from a machine-learned potential, ±0.02 eV)

ion formed: atom; proton affinity (eV)
CS(=O)(=O)c1cc(F)cc[nH+]1: N; 9.173
CS(=O)(=[OH+])c1cc(F)ccn1: O; 8.547